Acidities (computed, isolated molecules, 298.15 K, machine-learned potential, ±1.8 kJ/mol):

**C[Si](C)(C)CC#N**

ion formed: atom, deprotonation enthalpy (kJ/mol)
- C[Si](C)(C)[CH-]C#N: C, 1507

**N#CCB(O)O**

- N#CCB([O-])O: O, 1452
- N#C[CH-]B(O)O: C, 1467